# Geometry of C[Si](C)(C)C[C@@]12NCCC[C@H]1[C@H]2N, C10H22N2Si (computed, gas phase, Å, at the energy minimum)

Rotational constants (GHz): 1.014, 0.520, 0.432

35
C[Si](C)(C)C[C@@]12NCCC[C@H]1[C@H]2N
C 0.143 2.831 0.721
Si -0.128 1.181 1.572
C -1.934 1.065 2.047
C 0.932 1.128 3.111
C 0.384 -0.269 0.490
C -0.390 -0.418 -0.813
N -0.088 0.552 -1.842
C 1.324 0.255 -2.236
C 1.657 -1.242 -2.507
C 1.019 -2.296 -1.550
C -0.382 -1.751 -1.516
C -1.593 -1.354 -0.708
N -1.907 -1.927 0.573
H 1.142 2.905 0.288
H 0.038 3.642 1.444
H -0.586 3.013 -0.071
H -2.122 0.185 2.662
H -2.237 1.944 2.619
H -2.571 1.011 1.163
H 0.812 0.179 3.635
H 1.989 1.237 2.862
H 0.669 1.929 3.803
H 0.254 -1.161 1.104
H 1.458 -0.179 0.300
H -0.110 1.505 -1.498
H 2.019 0.623 -1.474
H 1.538 0.813 -3.148
H 2.745 -1.330 -2.521
H 1.309 -1.489 -3.512
H 1.119 -3.291 -1.986
H 1.494 -2.306 -0.571
H -0.681 -1.579 -2.545
H -2.427 -1.139 -1.370
H -2.250 -2.870 0.443
H -2.638 -1.398 1.030